# Computed bonds broken and formed (gas phase, 298.15 K, bond dissociation enthalpies in kcal/mol, from a machine-learned potential, ±0.7 kcal/mol)

CC(=O)OCC(=O)CC(=O)O + S → O=C(O)CS + CC(=O)OCC=O
Broken: C-C in CC(=O)OCC(=O)CC(=O)O 79.6, S-H in S 90.9
Formed: C-S in O=C(O)CS 68.7, C-H in CC(=O)OCC=O 89.6
ΔH = 170.5 - 158.3 = 12.2 kcal/mol

Cc1cccc2ccc(-c3ccccc3)cc12 + OO → Oc1cccc2ccc(-c3ccccc3)cc12 + CO
Broken: C-C in Cc1cccc2ccc(-c3ccccc3)cc12 103.7, O-O in OO 50.1
Formed: C-O in Oc1cccc2ccc(-c3ccccc3)cc12 112.0, C-O in CO 91.8
ΔH = 153.8 - 203.8 = -50.0 kcal/mol

NC(Cl)C(=O)NCc1ccc(C(F)(F)F)cc1 + C → CNC(=O)C(N)Cl + Cc1ccc(C(F)(F)F)cc1
Broken: N-C in NC(Cl)C(=O)NCc1ccc(C(F)(F)F)cc1 85.2, C-H in C 104.7
Formed: N-C in CNC(=O)C(N)Cl 96.5, C-H in Cc1ccc(C(F)(F)F)cc1 89.8
ΔH = 189.9 - 186.3 = 3.6 kcal/mol